Enthalpies of isomers, calculated (isolated molecules, 298.15 K, machine-learned potential, ±1 kJ/mol)

C9H11FS:

| isomer | ΔH relative to the lowest isomer listed (kJ/mol) |
| --- | --- |
| F[C@@H]1CC[C@@H](c2cccs2)C1 | 0 |
| F[C@@H]1CC[C@H](c2cccs2)C1 | 0 |

C17H18N4O3:

| isomer | ΔH relative to the lowest isomer listed (kJ/mol) |
| --- | --- |
| C#C[C@@]1(C(=O)c2nc(OC)nc3ccncc23)CCCO[C@H]1CN | 0 |
| C#C[C@@]1(C(=O)c2nc(OC)nc3ccncc23)CCCO[C@@H]1CN | 10 |

C7H9NO5:

| isomer | ΔH relative to the lowest isomer listed (kJ/mol) |
| --- | --- |
| CC(=O)C/C=C\C(=O)OC[N+](=O)[O-] | 0 |
| CC(=O)C/C=C/C(=O)OC[N+](=O)[O-] | 2 |